Computed conformers of Cc1cccc(NS(=O)(=O)c2nc(CN)nc(F)c2C=O)c1Cl (gas phase, atoms numbered as in the SMILES, hydrogens last, ±0.1 kcal/mol):

conformer	shape	ΔE (kcal/mol)
1	C5-C6-N7-S8 -45°; C6-N7-S8-O9 -165°; N7-S8-C11-N12 -47°; N12-C13-C14-N15 -5°; C13-C14-N15-H33 -62°	0.00
2	C5-C6-N7-S8 67°; C6-N7-S8-O9 -175°; N7-S8-C11-N12 -105°; N12-C13-C14-N15 15°; C13-C14-N15-H33 64°; hydrogen bond N7-H···O21 2.10 Å	0.39
3	C5-C6-N7-S8 -48°; C6-N7-S8-O9 -169°; N7-S8-C11-N12 -20°; N12-C13-C14-N15 161°; C13-C14-N15-H33 54°	0.43
4	C5-C6-N7-S8 -68°; C6-N7-S8-O9 39°; N7-S8-C11-N12 107°; N12-C13-C14-N15 11°; C13-C14-N15-H33 -52°; hydrogen bond N7-H···O21 2.07 Å	0.51
5	C5-C6-N7-S8 47°; C6-N7-S8-O9 -62°; N7-S8-C11-N12 43°; N12-C13-C14-N15 28°; C13-C14-N15-H33 -56°	1.22